Calculated heats of reaction (gas phase, 298.15 K, machine-learned potential, ±2 kJ/mol)

reaction: type | ΔH (kJ/mol) | Gibbs energy of reaction (kJ/mol)
CCCC=NC[N+](=O)[O-] + chlorine, ClCl = CCC(Cl)C=NC[N+](=O)[O-] + hydrogen chloride, Cl: chlorination of a saturated carbon | -123.0 | -120.3
CCCC=NC[N+](=O)[O-] + hydrogen, [H][H] = CCCCNC[N+](=O)[O-]: hydrogenation of the C=N bond | -106.1 | -68.5
CCCC=NC[N+](=O)[O-] + chlorine, ClCl = CCCC=NC(Cl)[N+](=O)[O-] + hydrogen chloride, Cl: chlorination of a saturated carbon | -113.2 | -111.3
CCCC=NC[N+](=O)[O-] + 3 hydrogen, [H][H] = CCCC=NCN + 2 water, O: reduction of the nitro group with hydrogen | -449.4 | -436.1
CCCC=NC[N+](=O)[O-] + methane, C = C=NC[N+](=O)[O-] + butane, CCCC: exchange of groups with methane | 41.3 | 33.2
CCCN=CCBr + hydrogen, [H][H] = CCCNCCBr: hydrogenation of the C=N bond | -89.0 | -51.0
CCCN=CCBr + chlorine, ClCl = ClCCCN=CCBr + hydrogen chloride, Cl: chlorination of a saturated carbon | -125.8 | -120.1
CCCN=CCBr + methane, C = bromomethane, CBr + CC=NCCC: exchange of groups with methane | 9.3 | 4.3
CCCN=CCBr + chlorine, ClCl = CCC(Cl)N=CCBr + hydrogen chloride, Cl: chlorination of a saturated carbon | -139.4 | -134.6
CCCN=CCBr + methane, C = propane, CCC + CN=CCBr: exchange of groups with methane | 18.0 | 11.6
CCCN=CCBr + ammonia, N = CCCN=CCN + hydrogen bromide, Br: exchange of bromine for amino | 16.6 | 17.6
CCCN=CCBr + hydrogen chloride, Cl = CCCN=CCCl + hydrogen bromide, Br: exchange of bromine for chlorine | 9.4 | 10.1
CCCN=CCC#N + chlorine, ClCl = N#CCC=NCCCCl + hydrogen chloride, Cl: chlorination of a saturated carbon | -122.2 | -118.1
CCCN=CCC#N + chlorine, ClCl = CC(Cl)CN=CCC#N + hydrogen chloride, Cl: chlorination of a saturated carbon | -131.9 | -128.9
CCCN=CCC#N + methane, C = acetonitrile, CC#N + CC=NCCC: exchange of groups with methane | -1.8 | -7.3
CCCN=CCC#N + water, O = CCCN=CCC(N)=O: addition of water to the C≡N bond | -84.3 | -35.5
CCCN=CCC#N + methane, C = hydrogen cyanide, C#N + CCC=NCCC: exchange of groups with methane | 32.2 | 30.5
CCCN=CCC#N + hydrogen, [H][H] = CCCNCCC#N: hydrogenation of the C=N bond | -91.0 | -54.6
CCCN=CCC(C)=O + methanol, CO = CCCN=CCC(C)(O)OC: addition of methanol to the carbonyl group | -39.1 | 21.8
CCCN=CCC(C)=O + methane, C = ethane, CC + CCCN=CCC=O: exchange of groups with methane | 42.9 | 40.9
CCCN=CCC(C)=O + water, O = CCCN=CCC(C)(O)O: hydration of the carbonyl group | -37.4 | 16.5
CCCN=CCC(C)=O + chlorine, ClCl = CCCN=CCC(=O)CCl + hydrogen chloride, Cl: chlorination of a saturated carbon | -109.0 | -103.2
CCCN=CCC(C)=O + hydroxylamine, NO = CCCN=CCC(C)=NO + water, O: oxime formation | -45.3 | -37.2
CCCN=CCC(C)=O + methylamine, CN = CCCN=CCC(C)=NC + water, O: imine formation with methylamine | -3.1 | 3.4
CCCN=CCC(C)=O + hydrogen, [H][H] = CCCN=CCC(C)O: hydrogenation of the C=O bond | -71.1 | -29.8
CCCN=CCC(C)=O + chlorine, ClCl = CC(=O)CC=NCC(C)Cl + hydrogen chloride, Cl: chlorination of a saturated carbon | -133.6 | -128.9
CCCN=CCC=O + hydrogen, [H][H] = CCCN=CCCO: hydrogenation of the C=O bond | -87.1 | -47.6
CCCN=CCC=O + hydrogen peroxide, OO = CCCN=CCC(=O)O + water, O: oxidation of the C(=O)-H group with hydrogen peroxide | -376.3 | -368.2
CCCN=CCC=O + methylamine, CN = CCCN=CCC=NC + water, O: imine formation with methylamine | -18.9 | -13.5
CCCN=CCC=O + chlorine, ClCl = CCC(Cl)N=CCC=O + hydrogen chloride, Cl: chlorination of a saturated carbon | -137.8 | -134.1
CCCN=CCC=O + hydroxylamine, NO = CCCN=CCC=NO + water, O: oxime formation | -54.0 | -47.2
CCCN=CCC=O + water, O = CCCN=CCC(O)O: hydration of the carbonyl group | -41.7 | 8.7
CCCN=CCC=O + chlorine, ClCl = CC(Cl)CN=CCC=O + hydrogen chloride, Cl: chlorination of a saturated carbon | -132.4 | -129.6
CCCN=CCC=O + methanol, CO = CCCN=CCC(O)OC: addition of methanol to the carbonyl group | -60.9 | -5.8
CCCN=CCN + hydrogen, [H][H] = CCCNCCN: hydrogenation of the C=N bond | -82.5 | -44.5
CCCN=CCN + chlorine, ClCl = CCCN=CC(N)Cl + hydrogen chloride, Cl: chlorination of a saturated carbon | -145.3 | -139.5
CCCN=CCN + chlorine, ClCl = CCC(Cl)N=CCN + hydrogen chloride, Cl: chlorination of a saturated carbon | -131.6 | -128.2
CCCN=CCN + methane, C = ethane, CC + CCN=CCN: exchange of groups with methane | 11.0 | 8.1
CCCN=CCN + methane, C = CC=NCCC + methylamine, CN: exchange of groups with methane | 17.6 | 11.4